Calculated conformers of COC(=O)C1(C(C)C)CCCC1 (isolated molecules, atoms numbered as in the SMILES, hydrogens last, ±0.1 kcal/mol)

conformer	shape	energy above the lowest (kcal/mol)
1	C1-O2-C3-O4 0°; O2-C3-C5-C6 56°; C3-C5-C6-C7 60°	0.00
2	C1-O2-C3-O4 1°; O2-C3-C5-C6 89°; C3-C5-C6-C7 61°	0.33
3	C1-O2-C3-O4 -1°; O2-C3-C5-C6 157°; C3-C5-C6-C7 170°	0.59
4	C1-O2-C3-O4 0°; O2-C3-C5-C6 179°; C3-C5-C6-C7 61°	1.90